## Reaction energies, calculated (gas phase, 298.15 K, from a machine-learned potential, ±0.04 eV)

{"reaction": "C=CC1(C(N)=O)c2cc(C(C)=O)ccc2NC1OCC + hydroxylamine, NO ⇌ C=CC1(C(N)=O)c2cc(C(C)=NO)ccc2NC1OCC + water, O", "type": "oxime formation", "heat_of_reaction_ev": -0.320}
{"reaction": "C=CC1(C(N)=O)c2cc(C(C)=O)ccc2NC1OCC + water, O ⇌ CCOC1Nc2ccc(C(C)=O)cc2C1(CCO)C(N)=O", "type": "addition of water to the C=C bond", "heat_of_reaction_ev": -0.406}
{"reaction": "C=CC1(C(N)=O)c2cc(C(C)=O)ccc2NC1OCC + chlorine, ClCl ⇌ C=CC1(C(N)=O)c2cc(C(C)=O)cc(Cl)c2NC1OCC + hydrogen chloride, Cl", "type": "chlorination of the aromatic ring", "heat_of_reaction_ev": -1.251}
{"reaction": "C=CC1(C(N)=O)c2cc(C(C)=O)ccc2NC1OCC + methanol, CO ⇌ C=CC1(C(N)=O)c2cc(C(C)(O)OC)ccc2NC1OCC", "type": "addition of methanol to the carbonyl group", "heat_of_reaction_ev": -0.179}
{"reaction": "C=CC1(C(N)=O)c2cc(C(C)=O)ccc2NC1OCC + chlorine, ClCl ⇌ C=CC1(C(N)=O)c2cc(C(C)=O)ccc2NC1OCCCl + hydrogen chloride, Cl", "type": "chlorination of a saturated carbon", "heat_of_reaction_ev": -1.173}
{"reaction": "C=CC1(C(N)=O)c2cc(C(C)=O)ccc2NC1OCC + hydrogen, [H][H] ⇌ CCOC1Nc2ccc(C(C)=O)cc2C1(CC)C(N)=O", "type": "hydrogenation of the C=C bond", "heat_of_reaction_ev": -1.350}
{"reaction": "C=CC1(C(N)=O)c2cc(C(C)=O)ccc2NC1OCC + nitric acid, O[N+](=O)[O-] ⇌ C=CC1(C(N)=O)c2c(ccc(C(C)=O)c2[N+](=O)[O-])NC1OCC + water, O", "type": "nitration of the aromatic ring with nitric acid", "heat_of_reaction_ev": -0.980}
{"reaction": "C=CC1(C(N)=O)c2cc(C(C)=O)ccc2NC1OCC + chlorine, ClCl ⇌ C=CC1(C(N)=O)c2cc(C(C)=O)ccc2NC1(Cl)OCC + hydrogen chloride, Cl", "type": "chlorination of a saturated carbon", "heat_of_reaction_ev": -1.176}
{"reaction": "COC(=O)c1cc(C)cc(SC)c1 + chlorine, ClCl ⇌ COC(=O)c1cc(C)cc(SC)c1Cl + hydrogen chloride, Cl", "type": "chlorination of the aromatic ring", "heat_of_reaction_ev": -0.940}
{"reaction": "COC(=O)c1cc(C)cc(SC)c1 + nitric acid, O[N+](=O)[O-] ⇌ COC(=O)c1cc(SC)cc(C)c1[N+](=O)[O-] + water, O", "type": "nitration of the aromatic ring with nitric acid", "heat_of_reaction_ev": -1.039}
{"reaction": "COC(=O)c1cc(C)cc(SC)c1 + methane, C ⇌ methyl formate, COC=O + CSc1cc(C)cc(C)c1", "type": "exchange of groups with methane", "heat_of_reaction_ev": 0.484}
{"reaction": "COC(=O)c1cc(C)cc(SC)c1 + hydrogen peroxide, OO ⇌ COC(=O)c1cc(C)cc(S(C)=O)c1 + water, O", "type": "oxidation of the sulfur atom with hydrogen peroxide", "heat_of_reaction_ev": -2.185}
{"reaction": "COC(=O)c1cc(C)cc(SC)c1 + chlorine, ClCl ⇌ COC(=O)c1cc(CCl)cc(SC)c1 + hydrogen chloride, Cl", "type": "chlorination of a saturated carbon", "heat_of_reaction_ev": -1.161}
{"reaction": "COC(=O)c1cc(C)cc(SC)c1 + chlorine, ClCl ⇌ COC(=O)c1cc(SC)cc(C)c1Cl + hydrogen chloride, Cl", "type": "chlorination of the aromatic ring", "heat_of_reaction_ev": -1.056}
{"reaction": "COC(=O)c1cc(C)cc(SC)c1 + nitric acid, O[N+](=O)[O-] ⇌ COC(=O)c1cc(C)cc(SC)c1[N+](=O)[O-] + water, O", "type": "nitration of the aromatic ring with nitric acid", "heat_of_reaction_ev": -0.927}
{"reaction": "COC(=O)c1cc(C)cc(SC)c1 + chlorine, ClCl ⇌ COC(=O)c1cc(C)cc(SCCl)c1 + hydrogen chloride, Cl", "type": "chlorination of a saturated carbon", "heat_of_reaction_ev": -1.132}